Computed positions (Å) and forces (eV/Å, ±0.009), a distorted molecule. Atoms in the order of the SMILES, hydrogens last

CC#CC(C(=O)O)C(=O)O

Energy above the relaxed shape: 0.463 eV

atom x y z Fx Fy Fz
C1 1.863 1.884 1.668 -0.010 -0.017 -0.001
C2 1.024 0.863 1.048 0.012 0.029 0.009
C3 0.328 0.016 0.551 -0.018 -0.024 0.006
C4 -0.538 -0.985 -0.074 0.117 -0.200 0.304
C5 -0.220 -1.008 -1.559 3.785 -5.592 6.655
O6 -0.685 -0.340 -2.316 -4.526 6.479 -7.194
O7 0.708 -1.914 -1.856 0.646 -0.699 0.072
C8 -2.008 -0.656 0.252 0.128 -0.121 0.083
O9 -2.534 -1.127 1.218 -0.035 0.043 -0.036
O10 -2.625 0.201 -0.559 0.001 0.066 -0.153
H11 1.251 2.700 2.045 0.006 -0.003 0.002
H12 2.568 2.289 0.945 0.007 0.004 0.003
H13 2.425 1.462 2.498 -0.004 0.009 -0.008
H14 -0.335 -1.967 0.350 -0.018 0.032 0.049
H15 0.884 -1.841 -2.804 0.004 -0.020 0.078
H16 -2.065 0.363 -1.340 -0.093 0.012 0.130